**Calculated enthalpies of isomers (gas phase, 298.15 K)**

C17H22O2S2 (±1.3 kJ/mol)

isomer: enthalpy above the lowest of these (kJ/mol)
C#C[C@]12CCCS[C@]1(C(=O)[C@@H]1COC[C@H]3CCSC[C@H]31)C2: 0.0
C#C[C@]12CCCS[C@]1(C(=O)[C@@H]1COC[C@@H]3CCSC[C@H]31)C2: 3.8
C#C[C@]12CCCS[C@]1(C(=O)[C@H]1COC[C@H]3CCSC[C@H]31)C2: 32.4
C#C[C@]12CCCS[C@]1(C(=O)[C@H]1COC[C@@H]3CCSC[C@H]31)C2: 32.7

C7H12O2S (±0.8 kJ/mol)

O=C1CC[C@H](S)C[C@@H]1CO: 0.0
O=C1CC[C@H](S)C[C@H]1CO: 14.7

C8H16N2O (±2 kJ/mol)

CC(C)(C)C[C@](O)(C#N)CN: 0.0
CC(=O)N[C@H](N)CC1CCC1: 3.8

C12H15ClN6O5 (±1.4 kJ/mol)

NNc1ccc(C(N)=O)nc1C(=O)N[C@H]1[C@H](N)C[C@]1(Cl)OC(=O)O: 0.0
NNc1ccc(C(N)=O)nc1C(=O)N[C@H]1[C@@H](N)C[C@]1(Cl)OC(=O)O: 7.5
NNc1ccc(C(N)=O)nc1C(=O)N[C@H]1[C@H](N)C[C@@]1(Cl)OC(=O)O: 10.9
NNc1ccc(C(N)=O)nc1C(=O)N[C@H]1[C@@H](N)C[C@@]1(Cl)OC(=O)O: 13.6

C5H4N4O (±0.8 kJ/mol)

C#Cc1cn(/C=N\O)nn1: 0.0
C#Cc1cn(/C=N/O)nn1: 1.0

C12H20N4S (±1.1 kJ/mol)

C[C@]12NCC[C@H]1CCC[C@H]2CSc1c[nH]nn1: 0.0
C[C@]12NCC[C@H]1CCC[C@@H]2CSc1c[nH]nn1: 3.8
C[C@]12NCC[C@@H]1CCC[C@@H]2CSc1c[nH]nn1: 4.6
C[C@]12NCC[C@@H]1CCC[C@H]2CSc1c[nH]nn1: 13.5